Calculated positions (Å) and forces (eV/Å, ±0.009), a distorted molecule. Atoms in the order of the SMILES, hydrogens last

CCCC[C@@H](Cl)CF:

Energy above the relaxed shape: 2.94 eV

atom x y z Fx Fy Fz
C1 -0.07 3.14 0.85 -5.12 -2.18 -1.16
C2 0.46 1.85 0.20 2.14 -1.47 7.16
C3 -0.38 0.52 0.15 -3.47 5.18 2.38
C4 0.34 -0.57 -0.34 1.25 -2.53 -1.47
C5 -0.40 -1.84 -0.36 -2.46 -1.07 0.89
Cl6 -1.81 -1.79 -1.57 0.48 0.21 0.35
C7 0.36 -3.07 -0.84 -1.51 0.68 6.27
F8 1.35 -3.26 0.28 -1.57 -0.31 -2.67
H9 -0.73 2.91 1.73 1.42 0.06 0.16
H10 -1.02 3.34 0.21 1.53 0.80 0.21
H11 0.53 4.00 0.99 0.63 0.28 -0.11
H12 0.97 2.10 -0.62 1.74 0.59 -3.76
H13 1.52 1.60 1.07 -2.74 0.18 -2.57
H14 -1.34 0.74 -0.43 1.01 -0.27 0.53
H15 -0.73 0.34 1.25 0.53 0.20 -1.89
H16 0.69 -0.53 -1.35 0.74 0.95 -0.54
H17 1.11 -0.73 0.36 1.55 -0.42 0.39
H18 -0.94 -1.97 0.64 0.89 -0.40 -1.41
H19 0.73 -2.97 -1.75 2.43 0.51 -3.25
H20 -0.42 -3.82 -0.87 0.51 -1.00 0.49